# Computed reaction energies (gas phase, 298.15 K, ±0.5 kcal/mol)

| reaction | ΔH (kcal/mol) |
| --- | --- |
| C#CC1COO1 + methane, C = acetylene, C#C + CC1COO1 | 1.7 |
| C#CC1COO1 + hydrogen, [H][H] = C=CC1COO1 | -44.2 |
| C#CC1COO1 + chlorine, ClCl = C#CC1OOC1Cl + hydrogen chloride, Cl | -30.9 |
| C#CC1COO1 + chlorine, ClCl = C#CC1(Cl)COO1 + hydrogen chloride, Cl | -29.3 |
| C#CCC1COO1 + methane, C = acetylene, C#C + CCC1COO1 | 6.2 |
| C#CCC1COO1 + chlorine, ClCl = C#CCC1(Cl)COO1 + hydrogen chloride, Cl | -31.7 |
| C#CCC1COO1 + chlorine, ClCl = C#CCC1OOC1Cl + hydrogen chloride, Cl | -31.8 |
| C#CCC1COO1 + hydrogen, [H][H] = C=CCC1COO1 | -40.5 |
| C1CC(C2COO2)C1 + chlorine, ClCl = ClC1(C2COO2)CCC1 + hydrogen chloride, Cl | -33.4 |
| C1CC(C2COO2)C1 + hydrogen, [H][H] = CCCCC1COO1 | -33.7 |
| C1CC(C2COO2)C1 + hydrogen, [H][H] = CCC(C)C1COO1 | -35.3 |
| C1CC(C2COO2)C1 + chlorine, ClCl = ClC1(C2CCC2)COO1 + hydrogen chloride, Cl | -33.9 |
| C1CC1C1COO1 + chlorine, ClCl = ClC1(C2CC2)COO1 + hydrogen chloride, Cl | -33.0 |
| C1CC1C1COO1 + hydrogen, [H][H] = CCCC1COO1 | -35.8 |
| C1CC1C1COO1 + chlorine, ClCl = ClC1CC1C1COO1 + hydrogen chloride, Cl | -27.3 |
| C1CC1C1COO1 + hydrogen, [H][H] = CC(C)C1COO1 | -37.9 |
| C1COO1 + chlorine, ClCl = ClC1COO1 + hydrogen chloride, Cl | -32.1 |
| C1OC1C1COO1 + water, O = OCC(O)C1COO1 | -25.5 |
| C1OC1C1COO1 + chlorine, ClCl = ClC1(C2COO2)CO1 + hydrogen chloride, Cl | -31.9 |
| C1OC1C1COO1 + chlorine, ClCl = ClC1(C2CO2)COO1 + hydrogen chloride, Cl | -32.8 |
| C=C(C)C1COO1 + water, O = CC(C)(O)C1COO1 | -16.0 |
| C=C(C)C1COO1 + 1,3-butadiene, C=CC=C = CC1(C2COO2)CC=CCC1 | -39.4 |
| C=C(C)C1COO1 + hydrogen, [H][H] = CC(C)C1COO1 | -29.8 |
| C=C(C)C1COO1 + water, O = CC(CO)C1COO1 | -8.4 |
| C=CCC1COO1 + methane, C = propene, C=CC + CC1COO1 | 2.1 |
| C=CCC1COO1 + water, O = CC(O)CC1COO1 | -13.4 |
| C=CCC1COO1 + bromine, BrBr = BrCC(Br)CC1COO1 | -29.5 |
| C=CCC1COO1 + hydrogen bromide, Br = CC(Br)CC1COO1 | -19.4 |